Calculated conformers of CC(=O)NC/C(=N\O)C(C)(C)C (gas phase, atoms numbered as in the SMILES, hydrogens last, ±0.4 kJ/mol):

conformer: shape | energy above the lowest (kJ/mol)
1: C1-C2-N4-C5 -177°; C2-N4-C5-C6 113°; N4-C5-C6-N7 66°; C6-N7-O8-H19 177°; C5-C6-C9-C10 59° | 0.0
2: C1-C2-N4-C5 -179°; C2-N4-C5-C6 113°; N4-C5-C6-N7 66°; C6-N7-O8-H19 177°; C5-C6-C9-C10 -179° | 0.0
3: C1-C2-N4-C5 175°; C2-N4-C5-C6 -112°; N4-C5-C6-N7 -66°; C6-N7-O8-H19 -177°; C5-C6-C9-C10 179° | 0.2